Calculated conformers (gas phase, atoms numbered as in the SMILES, hydrogens last, ±0.004 eV)

O=C(O)[C@H]1O[C@@H]1CO

{"conformer": "1", "shape": "O1-C2-O3-H9 -1°; O1-C2-C4-O5 -27°; O5-C6-C7-O8 -40°; C6-C7-O8-H14 55°", "delta_e_ev": 0.000}
{"conformer": "2", "shape": "O1-C2-O3-H9 -176°; O1-C2-C4-O5 176°; O5-C6-C7-O8 -41°; C6-C7-O8-H14 57°; hydrogen bond O3-H···O5 2.02 Å", "delta_e_ev": 0.002}
{"conformer": "3", "shape": "O1-C2-O3-H9 -175°; O1-C2-C4-O5 175°; O5-C6-C7-O8 78°; C6-C7-O8-H14 -65°; hydrogen bond O3-H···O5 2.02 Å", "delta_e_ev": 0.041}
{"conformer": "4", "shape": "O1-C2-O3-H9 -1°; O1-C2-C4-O5 -28°; O5-C6-C7-O8 76°; C6-C7-O8-H14 -60°", "delta_e_ev": 0.052}
{"conformer": "5", "shape": "O1-C2-O3-H9 -175°; O1-C2-C4-O5 175°; O5-C6-C7-O8 87°; C6-C7-O8-H14 180°; hydrogen bond O3-H···O5 2.02 Å", "delta_e_ev": 0.097}

O[C@H](/C=C/c1cccs1)[C@H]1CO1

{"conformer": "1", "shape": "H13-O1-C2-C3 177°; O1-C2-C3-C4 -3°; C3-C4-C5-C6 -179°; O1-C2-C10-C11 -140°", "delta_e_ev": 0.000}
{"conformer": "2", "shape": "H13-O1-C2-C3 64°; O1-C2-C3-C4 -112°; C3-C4-C5-C6 -176°; O1-C2-C10-C11 -24°", "delta_e_ev": 0.003}
{"conformer": "3", "shape": "H13-O1-C2-C3 76°; O1-C2-C3-C4 116°; C3-C4-C5-C6 177°; O1-C2-C10-C11 -29°; hydrogen bond O1-H···O12 2.23 Å", "delta_e_ev": 0.008}
{"conformer": "4", "shape": "H13-O1-C2-C3 80°; O1-C2-C3-C4 2°; C3-C4-C5-C6 3°; O1-C2-C10-C11 -32°; hydrogen bond O1-H···O12 2.18 Å", "delta_e_ev": 0.048}
{"conformer": "5", "shape": "H13-O1-C2-C3 177°; O1-C2-C3-C4 -4°; C3-C4-C5-C6 0°; O1-C2-C10-C11 -141°", "delta_e_ev": 0.055}

O[C@H](/C=C\c1cccs1)[C@H]1CO1

{"conformer": "1", "shape": "H13-O1-C2-C3 71°; O1-C2-C3-C4 87°; C3-C4-C5-C6 -31°; O1-C2-C10-C11 -27°", "delta_e_ev": 0.000}
{"conformer": "2", "shape": "H13-O1-C2-C3 80°; O1-C2-C3-C4 139°; C3-C4-C5-C6 29°; O1-C2-C10-C11 -32°; hydrogen bond O1-H···O12 2.17 Å", "delta_e_ev": 0.041}
{"conformer": "3", "shape": "H13-O1-C2-C3 176°; O1-C2-C3-C4 161°; C3-C4-C5-C6 -61°; O1-C2-C10-C11 -140°", "delta_e_ev": 0.075}
{"conformer": "4", "shape": "H13-O1-C2-C3 170°; O1-C2-C3-C4 133°; C3-C4-C5-C6 41°; O1-C2-C10-C11 -124°", "delta_e_ev": 0.076}

O[C@H](/C=C\c1cccs1)[C@@H]1CO1

{"conformer": "1", "shape": "H13-O1-C2-C3 163°; O1-C2-C3-C4 91°; C3-C4-C5-C6 -31°; O1-C2-C10-C11 34°; hydrogen bond O1-H···O12 2.17 Å", "delta_e_ev": 0.000}
{"conformer": "2", "shape": "H13-O1-C2-C3 166°; O1-C2-C3-C4 143°; C3-C4-C5-C6 27°; O1-C2-C10-C11 31°; hydrogen bond O1-H···O12 2.22 Å", "delta_e_ev": 0.005}
{"conformer": "3", "shape": "H13-O1-C2-C3 -53°; O1-C2-C3-C4 132°; C3-C4-C5-C6 39°; O1-C2-C10-C11 -91°", "delta_e_ev": 0.045}

FC/C=C/c1cccc(S)c1

{"conformer": "1", "shape": "F1-C2-C3-C4 -122°; C3-C4-C5-C6 10°; C8-C9-S10-H19 -2°", "delta_e_ev": 0.000}
{"conformer": "2", "shape": "F1-C2-C3-C4 -122°; C3-C4-C5-C6 -168°; C8-C9-S10-H19 176°", "delta_e_ev": 0.001}
{"conformer": "3", "shape": "F1-C2-C3-C4 0°; C3-C4-C5-C6 -168°; C8-C9-S10-H19 -7°", "delta_e_ev": 0.004}

OCCc1ccc(OCCl)cn1

{"conformer": "1", "shape": "H13-O1-C2-C3 54°; O1-C2-C3-C4 -70°; C2-C3-C4-C5 -145°; C6-C7-O8-C9 5°; C7-O8-C9-Cl10 -76°; hydrogen bond O1-H···N12 2.03 Å", "delta_e_ev": 0.000}
{"conformer": "2", "shape": "H13-O1-C2-C3 48°; O1-C2-C3-C4 -70°; C2-C3-C4-C5 -133°; C6-C7-O8-C9 7°; C7-O8-C9-Cl10 -77°; hydrogen bond O1-H···N12 2.02 Å", "delta_e_ev": 0.000}
{"conformer": "3", "shape": "H13-O1-C2-C3 56°; O1-C2-C3-C4 -70°; C2-C3-C4-C5 -148°; C6-C7-O8-C9 -174°; C7-O8-C9-Cl10 -77°; hydrogen bond O1-H···N12 2.04 Å", "delta_e_ev": 0.004}
{"conformer": "4", "shape": "H13-O1-C2-C3 66°; O1-C2-C3-C4 -64°; C2-C3-C4-C5 102°; C6-C7-O8-C9 8°; C7-O8-C9-Cl10 -78°", "delta_e_ev": 0.076}